Vibrations (computed, isolated molecules, harmonic)

O=C1NC(=O)[C@@H](CO)[C@H]1S, C5H7NO3S

Harmonic vibrations (cm^-1): 52, 136, 152, 174, 199, 252, 296, 320, 415, 445, 492, 546, 627, 635, 640, 701, 774, 793, 856, 890, 952, 962, 1023, 1062, 1134, 1194, 1202, 1233, 1272, 1302, 1334, 1360, 1377, 1406, 1423, 1507, 1804, 1849, 2682, 3041, 3067, 3100, 3120, 3623, 3768
Zero-point energy: 78.9 kcal/mol
Entropy at 298.15 K (vibrations below 60 cm^-1 counted as 60): 401.0 J/(mol K)
Rotational constants (GHz): 1.616, 1.102, 0.808

O=C1NC(=O)[C@@H](Cc2ccccc2)[C@H]1F, C11H10FNO2

Harmonic vibrations (cm^-1): 34, 50, 87, 109, 150, 182, 197, 269, 317, 358, 389, 414, 473, 502, 537, 574, 628, 630, 638, 658, 714, 722, 758, 766, 812, 844, 866, 903, 936, 958, 991, 994, 1009, 1019, 1052, 1080, 1106, 1168, 1174, 1196, 1205, 1208, 1236, 1250, 1290, 1334, 1341, 1346, 1369, 1372, 1383, 1407, 1487, 1490, 1535, 1632, 1654, 1811, 1861, 3064, 3066, 3108, 3119, 3176, 3186, 3195, 3203, 3211, 3618
Zero-point energy: 122.1 kcal/mol
Entropy at 298.15 K (vibrations below 60 cm^-1 counted as 60): 458.3 J/(mol K)
Rotational constants (GHz): 0.871, 0.578, 0.493

O=C1NC(=O)[C@@H](Cc2ccccc2)[C@H]1[SiH3], C11H13NO2Si

Harmonic vibrations (cm^-1): 9, 38, 57, 98, 127, 145, 166, 190, 195, 230, 333, 394, 405, 411, 474, 531, 547, 587, 590, 614, 629, 641, 655, 701, 708, 732, 749, 803, 824, 857, 883, 918, 930, 935, 946, 962, 971, 988, 1006, 1019, 1037, 1052, 1096, 1138, 1150, 1174, 1182, 1203, 1217, 1226, 1244, 1289, 1328, 1335, 1355, 1360, 1372, 1399, 1486, 1495, 1535, 1632, 1655, 1792, 1834, 2249, 2283, 2290, 3032, 3041, 3082, 3090, 3171, 3173, 3188, 3197, 3209, 3627
Zero-point energy: 136.1 kcal/mol
Entropy at 298.15 K (vibrations below 60 cm^-1 counted as 60): 493.9 J/(mol K)
Rotational constants (GHz): 0.982, 0.325, 0.289

O=C1NC(=O)[C@H](Cl)[C@H]1[SiH3], C4H6ClNO2Si

Harmonic vibrations (cm^-1): 34, 110, 134, 141, 148, 206, 303, 394, 529, 539, 593, 618, 649, 664, 685, 710, 822, 865, 894, 932, 951, 960, 964, 1060, 1129, 1198, 1221, 1276, 1290, 1360, 1376, 1804, 1849, 2258, 2269, 2298, 3104, 3118, 3624
Zero-point energy: 61.6 kcal/mol
Entropy at 298.15 K (vibrations below 60 cm^-1 counted as 60): 403.6 J/(mol K)
Rotational constants (GHz): 1.467, 0.948, 0.786